Calculated reaction enthalpies from bond strengths (gas phase, 298.15 K, bond dissociation enthalpies in kJ/mol, ±2 kJ/mol):

O=C1CC(Br)CCN1 + ammonia (N) → NBr + O=C1CCCCN1; broken Br-C in O=C1CC(Br)CCN1 294, N-H in ammonia (N) 449; formed Br-N in NBr 218, C-H in O=C1CCCCN1 414; ΔH 743 - 632 = 111 kJ/mol

O=C1CC(Br)CCN1Cc1ccccc1 + hydrogen bromide (Br) → bromobenzene (Brc1ccccc1) + CN1CCC(Br)CC1=O; broken C-C in O=C1CC(Br)CCN1Cc1ccccc1 407, Br-H in hydrogen bromide (Br) 365; formed C-Br in bromobenzene (Brc1ccccc1) 343, C-H in CN1CCC(Br)CC1=O 393; ΔH 772 - 736 = 36 kJ/mol